Calculated enthalpies of homolysis of CC(C)O[N+](=O)[O-] (gas phase, 298.15 K, some bonds left out, from a machine-learned potential, ±0.4 kcal/mol):

| bond | radicals formed | enthalpy of homolysis (kcal/mol) |
| --- | --- | --- |
| C-O | C[CH]C (isopropyl radical) + [O][N+](=O)[O-] | 84.5 |
| C-H | [CH2]C(C)O[N+](=O)[O-] + [H] (hydrogen atom) | 102.8 |
| N-O | CC(C)[O] + O=[N+][O-] | 42.9 |